# Bond strengths (calculated, gas phase, 298.15 K, machine-learned potential, ±2 kJ/mol)

## NCC1CCCC(CN)O1

bond  radicals formed            bond dissociation enthalpy (kJ/mol)
C-C   [CH2]N + NCC1CCC[CH]O1     342.6
C-N   [NH2] + [CH2]C1CCCC(CN)O1  365.5
C-H   N[CH]C1CCCC(CN)O1 + [H]    386.1
C-H   NC[C]1CCCC(CN)O1 + [H]     405.0
C-H   NCC1C[CH]CC(CN)O1 + [H]    414.2
C-H   NCC1[CH]CCC(CN)O1 + [H]    420.7
N-H   [NH]CC1CCCC(CN)O1 + [H]    422.9

## O=CC(O)C(O)C(F)F

bond  radicals formed           bond dissociation enthalpy (kJ/mol)
C-C   O=C[CH]O + O[CH]C(F)F     286.7
C-C   [CH]=O + O[CH]C(O)C(F)F   334.0
C-H   O=C[C](O)C(O)C(F)F + [H]  340.4
C-O   O=C[CH]C(O)C(F)F + [OH]   370.8
C-C   O=CC(O)[CH]O + F[CH]F     373.6
C-H   O=[C]C(O)C(O)C(F)F + [H]  387.3
C-H   O=CC(O)[C](O)C(F)F + [H]  392.8
C-O   O=CC(O)[CH]C(F)F + [OH]   407.1
C-H   O=CC(O)C(O)[C](F)F + [H]  430.5
O-H   [O]C(C=O)C(O)C(F)F + [H]  458.9
O-H   [O]C(C(F)F)C(O)C=O + [H]  459.6
C-F   O=CC(O)C(O)[CH]F + [F]    506.6

## COC(=O)C1COC(C#N)C1

bond  radicals formed                bond dissociation enthalpy (kJ/mol)
C-H   COC(=O)C1CO[C](C#N)C1 + [H]    359.3
C-O   [CH3] + N#CC1CC(C([O])=O)CO1   371.6
C-C   CO[C]=O + N#CC1C[CH]CO1        380.9
C-H   COC(=O)[C]1COC(C#N)C1 + [H]    382.9
C-H   COC(=O)C1[CH]OC(C#N)C1 + [H]   396.5
C-H   [CH2]OC(=O)C1COC(C#N)C1 + [H]  418.0
C-H   COC(=O)C1[CH]C(C#N)OC1 + [H]   423.2
C-O   C[O] + N#CC1CC([C]=O)CO1       423.5
C-C   COC(=O)C1C[CH]OC1 + [C]#N      472.0